Reaction energies, computed (gas phase, 298.15 K, machine-learned potential, ±4 kJ/mol)

{"reaction": "O=S(=O)(NC(O)c1ccccc1)c1ccncn1 + C = Cc1ccccc1 + O=S(=O)(NCO)c1ccncn1", "type": "exchange of groups with methane", "reaction_enthalpy_kj_per_mol": 25}
{"reaction": "O=S(=O)(NC(O)c1ccccc1)c1ccncn1 + O[N+](=O)[O-] = O=[N+]([O-])c1cncnc1S(=O)(=O)NC(O)c1ccccc1 + O", "type": "nitration of the aromatic ring with nitric acid", "reaction_enthalpy_kj_per_mol": -70}
{"reaction": "O=S(=O)(NC(O)c1ccccc1)c1ccncn1 + ClCl = O=S(=O)(NC(O)c1cccc(Cl)c1)c1ccncn1 + Cl", "type": "chlorination of the aromatic ring", "reaction_enthalpy_kj_per_mol": -123}
{"reaction": "O=S(=O)(NC(O)c1ccccc1)c1ccncn1 + ClCl = O=S(=O)(NC(O)(Cl)c1ccccc1)c1ccncn1 + Cl", "type": "chlorination of a saturated carbon", "reaction_enthalpy_kj_per_mol": -113}
{"reaction": "O=S(=O)(NC(O)c1ccccc1)c1ccncn1 = O=C(NS(=O)(=O)c1ccncn1)c1ccccc1 + [H][H]", "type": "loss of hydrogen from the alcohol", "reaction_enthalpy_kj_per_mol": 46}
{"reaction": "O=S(=O)(NC(O)c1ccccc1)c1ccncn1 + ClCl = O=S(=O)(NC(O)c1ccc(Cl)cc1)c1ccncn1 + Cl", "type": "chlorination of the aromatic ring", "reaction_enthalpy_kj_per_mol": -112}
{"reaction": "O=S(=O)(NC(O)c1ccccc1)c1ccncn1 + O[N+](=O)[O-] = O=[N+]([O-])c1cccc(C(O)NS(=O)(=O)c2ccncn2)c1 + O", "type": "nitration of the aromatic ring with nitric acid", "reaction_enthalpy_kj_per_mol": -127}
{"reaction": "O=S(=O)(NC1(CC2CCc3nc[nH]c3S2)CO1)C1CCOC1 + ClCl = O=S(=O)(NC1(CC2(Cl)CCc3nc[nH]c3S2)CO1)C1CCOC1 + Cl", "type": "chlorination of a saturated carbon", "reaction_enthalpy_kj_per_mol": -107}
{"reaction": "O=S(=O)(NC1(CC2CCc3nc[nH]c3S2)CO1)C1CCOC1 + ClCl = O=S(=O)(NC1(CC2CCc3nc[nH]c3S2)OC1Cl)C1CCOC1 + Cl", "type": "chlorination of a saturated carbon", "reaction_enthalpy_kj_per_mol": -123}
{"reaction": "O=S(=O)(NC1(CC2CCc3nc[nH]c3S2)CO1)C1CCOC1 + ClCl = O=S(=O)(NC1(CC2CCc3nc(Cl)[nH]c3S2)CO1)C1CCOC1 + Cl", "type": "chlorination of the aromatic ring", "reaction_enthalpy_kj_per_mol": -110}
{"reaction": "O=S(=O)(NC1(CC2CCc3nc[nH]c3S2)CO1)C1CCOC1 + O = O=S(=O)(NC(O)(CO)CC1CCc2nc[nH]c2S1)C1CCOC1", "type": "opening of the epoxide with water", "reaction_enthalpy_kj_per_mol": -95}
{"reaction": "O=S(=O)(NC1(CC2CCc3nc[nH]c3S2)CO1)C1CCOC1 + OO = O=S1c2[nH]cnc2CCC1CC1(NS(=O)(=O)C2CCOC2)CO1 + O", "type": "oxidation of the sulfur atom with hydrogen peroxide", "reaction_enthalpy_kj_per_mol": -206}
{"reaction": "O=S(=O)(NC1(CC2CCc3nc[nH]c3S2)CO1)C1CCOC1 + O[N+](=O)[O-] = O=[N+]([O-])c1nc2c([nH]1)SC(CC1(NS(=O)(=O)C3CCOC3)CO1)CC2 + O", "type": "nitration of the aromatic ring with nitric acid", "reaction_enthalpy_kj_per_mol": -107}
{"reaction": "O=S(=O)(NC1(CC2CCc3nc[nH]c3S2)CO1)C1CCOC1 + C = CC1(NS(=O)(=O)C2CCOC2)CO1 + CC1CCc2nc[nH]c2S1", "type": "exchange of groups with methane", "reaction_enthalpy_kj_per_mol": 18}
{"reaction": "O=S(=O)(NC1(Cl)CCCC(Br)C1)C1CNNC1 + ClCl = O=S(=O)(NC1(Cl)CC(Cl)CC(Br)C1)C1CNNC1 + Cl", "type": "chlorination of a saturated carbon", "reaction_enthalpy_kj_per_mol": -110}
{"reaction": "O=S(=O)(NC1(Cl)CCCC(Br)C1)C1CNNC1 + N = NC1CCCC(Cl)(NS(=O)(=O)C2CNNC2)C1 + Br", "type": "exchange of bromine for amino", "reaction_enthalpy_kj_per_mol": 29}
{"reaction": "O=S(=O)(NC1(Cl)CCCC(Br)C1)C1CNNC1 + O = O=S(=O)(NC1(O)CCCC(Br)C1)C1CNNC1 + Cl", "type": "exchange of chlorine for hydroxyl", "reaction_enthalpy_kj_per_mol": 3}
{"reaction": "O=S(=O)(NC1(Cl)CCCC(Br)C1)C1CNNC1 = O=S(=O)(NC1=CCCC(Br)C1)C1CNNC1 + Cl", "type": "loss of hydrogen chloride", "reaction_enthalpy_kj_per_mol": 57}
{"reaction": "O=S(=O)(NC1(Cl)CCCC(Br)C1)C1CNNC1 = O=S(=O)(NC1=CC(Br)CCC1)C1CNNC1 + Cl", "type": "loss of hydrogen chloride", "reaction_enthalpy_kj_per_mol": 59}
{"reaction": "O=S(=O)(NC1(Cl)CCCC(Br)C1)C1CNNC1 = O=S(=O)(NC1(Cl)CC=CCC1)C1CNNC1 + Br", "type": "loss of hydrogen bromide", "reaction_enthalpy_kj_per_mol": 72}
{"reaction": "O=S(=O)(NC1(Cl)CCCC(Br)C1)C1CNNC1 + ClCl = O=S(=O)(NC1(Cl)CCCC(Br)C1Cl)C1CNNC1 + Cl", "type": "chlorination of a saturated carbon", "reaction_enthalpy_kj_per_mol": -106}
{"reaction": "O=S(=O)(NC1(Cl)CCCC(Br)C1)C1CNNC1 = O=S(=O)(NC1(Cl)C=CCCC1)C1CNNC1 + Br", "type": "loss of hydrogen bromide", "reaction_enthalpy_kj_per_mol": 79}